**Bonds broken and formed, computed (gas phase, 298.15 K, bond dissociation enthalpies in kJ/mol, ±2 kJ/mol)**

CC(=O)c1ccccc1Cc1ccccc1 + hydrogen peroxide (OO) -> O=C(O)c1ccccc1Cc1ccccc1 + methanol (CO); broken C-C in CC(=O)c1ccccc1Cc1ccccc1 348.0, O-O in hydrogen peroxide (OO) 209.5; formed C-O in O=C(O)c1ccccc1Cc1ccccc1 451.3, C-O in methanol (CO) 384.1; ΔH 557.5 - 835.4 = -277.9 kJ/mol

CC(=O)c1ccccc1O + methane (C) -> COc1ccccc1C(C)=O + hydrogen ([H][H]); broken O-H in CC(=O)c1ccccc1O 401.2, C-H in methane (C) 438.0; formed O-C in COc1ccccc1C(C)=O 269.0, H-H in hydrogen ([H][H]) 435.4; ΔH 839.2 - 704.4 = 134.8 kJ/mol

CC(=O)c1ccccc1[N+](=O)[O-] + chlorine (ClCl) -> hydrogen chloride (Cl) + CC(=O)c1cccc(Cl)c1[N+](=O)[O-]; broken H-C in CC(=O)c1ccccc1[N+](=O)[O-] 483.0, Cl-Cl in chlorine (ClCl) 242.0; formed H-Cl in hydrogen chloride (Cl) 431.1, C-Cl in CC(=O)c1cccc(Cl)c1[N+](=O)[O-] 395.1; ΔH 725.0 - 826.2 = -101.2 kJ/mol